# Geometry (computed, gas phase, Å, at the energy minimum)

## CC(=O)[C@]1(S(C)(=O)=O)CCc2cc(/C=N\O)cc(S)c2C1, C14H17NO4S2

38
CC(=O)[C@]1(S(C)(=O)=O)CCc2cc(/C=N\O)cc(S)c2C1
C -2.452 1.419 0.134
C -1.088 1.993 -0.108
O -0.872 2.799 -0.988
C 0.077 1.565 0.806
S 0.161 2.781 2.151
C 0.559 4.323 1.390
O 1.257 2.411 2.999
O -1.163 2.886 2.700
C 1.397 1.523 0.041
C 1.321 0.492 -1.080
C 0.664 -0.808 -0.678
C 0.757 -1.887 -1.556
C 0.150 -3.107 -1.254
C 0.173 -4.312 -2.091
N 0.737 -4.587 -3.208
O 1.476 -3.526 -3.735
C -0.550 -3.225 -0.048
C -0.644 -2.157 0.833
S -1.508 -2.299 2.368
C -0.039 -0.928 0.523
C -0.146 0.219 1.495
H -2.750 1.606 1.166
H -3.154 1.880 -0.552
H -2.437 0.339 -0.020
H 0.482 5.047 2.199
H 1.575 4.288 1.011
H -0.155 4.543 0.603
H 1.626 2.496 -0.389
H 2.183 1.266 0.752
H 2.326 0.282 -1.447
H 0.768 0.918 -1.919
H 1.304 -1.770 -2.476
H -0.388 -5.158 -1.712
H 1.821 -3.909 -4.544
H -1.019 -4.169 0.199
H -1.938 -3.547 2.161
H 0.605 0.106 2.282
H -1.116 0.206 1.992

Rotational constants (GHz): 0.485, 0.160, 0.138

## CC(=O)[C@]1(S(C)(=O)=O)NC[C@H]([N+](=O)[O-])C[C@@H]1B(O)O, C8H15BN2O7S

34
CC(=O)[C@]1(S(C)(=O)=O)NC[C@H]([N+](=O)[O-])C[C@@H]1B(O)O
C -1.164 -2.028 1.320
C -1.137 -1.083 0.146
O -2.147 -0.796 -0.452
C 0.192 -0.439 -0.309
S 0.999 -1.530 -1.545
C 1.174 -3.097 -0.755
O 0.133 -1.724 -2.675
O 2.308 -0.978 -1.746
N 1.180 -0.432 0.768
C 0.902 0.546 1.813
C 0.795 1.937 1.211
N 0.484 2.938 2.280
O 1.112 3.984 2.273
O -0.392 2.645 3.082
C -0.311 1.969 0.172
C -0.088 0.941 -0.954
B -1.324 1.063 -1.985
O -2.207 2.068 -1.708
O -1.459 0.416 -3.165
H -1.694 -1.531 2.133
H -1.748 -2.905 1.046
H -0.174 -2.307 1.663
H 0.193 -3.538 -0.611
H 1.708 -2.969 0.180
H 1.754 -3.691 -1.459
H 2.085 -0.231 0.354
H -0.034 0.301 2.314
H 1.699 0.491 2.553
H 1.746 2.260 0.792
H -1.262 1.771 0.671
H -0.386 2.962 -0.267
H 0.826 1.219 -1.494
H -2.883 2.115 -2.389
H -0.879 -0.348 -3.258

Rotational constants (GHz): 0.515, 0.275, 0.238

## CC(=O)[C@]1(S(C)(=O)=O)NC[C@@H]([N+](=O)[O-])C[C@H]1B(O)O, C8H15BN2O7S

34
CC(=O)[C@]1(S(C)(=O)=O)NC[C@@H]([N+](=O)[O-])C[C@H]1B(O)O
C -1.615 -2.148 -1.545
C -0.270 -1.596 -1.145
O 0.732 -1.906 -1.749
C -0.148 -0.638 0.078
S 0.031 -1.781 1.499
C 1.638 -2.478 1.300
O 0.012 -1.028 2.715
O -0.953 -2.809 1.288
N -1.329 0.166 0.362
C -1.712 1.014 -0.767
C -0.593 1.968 -1.134
N -0.544 3.163 -0.191
O 0.464 3.846 -0.233
O -1.527 3.400 0.488
C 0.758 1.270 -1.232
C 1.050 0.306 -0.059
B 1.423 1.148 1.249
O 2.756 1.343 1.454
O 0.527 1.734 2.073
H -1.504 -3.220 -1.685
H -2.396 -1.964 -0.816
H -1.895 -1.712 -2.505
H 1.692 -3.250 2.064
H 1.734 -2.907 0.308
H 2.385 -1.710 1.481
H -2.111 -0.407 0.654
H -1.937 0.436 -1.672
H -2.603 1.569 -0.490
H -0.825 2.441 -2.088
H 1.545 2.015 -1.317
H 0.749 0.701 -2.164
H 1.920 -0.276 -0.359
H 2.910 1.915 2.210
H -0.364 1.395 1.927

Rotational constants (GHz): 0.553, 0.321, 0.272

## CC(=O)[C@]1(S(C)(=O)=O)NC[C@@H]([N+](=O)[O-])C[C@@H]1B(O)O, C8H15BN2O7S

34
CC(=O)[C@]1(S(C)(=O)=O)NC[C@@H]([N+](=O)[O-])C[C@@H]1B(O)O
C 0.434 1.205 -2.905
C 0.039 0.001 -2.111
O -0.075 -1.098 -2.619
C -0.247 0.147 -0.603
S -2.116 0.153 -0.565
C -2.703 -1.433 -1.082
O -2.479 1.118 -1.571
O -2.558 0.355 0.787
N 0.213 1.424 -0.124
C 0.098 1.715 1.311
C 0.767 0.594 2.087
N 0.598 0.891 3.554
O 0.979 1.991 3.927
O 0.114 0.035 4.274
C 0.193 -0.760 1.727
C 0.366 -1.004 0.217
B 1.895 -1.325 -0.154
O 2.305 -1.824 -1.348
O 2.837 -1.158 0.814
H 0.586 0.907 -3.937
H -0.358 1.953 -2.850
H 1.343 1.639 -2.492
H -2.283 -1.693 -2.047
H -3.782 -1.304 -1.146
H -2.459 -2.169 -0.322
H -0.203 2.178 -0.656
H -0.937 1.817 1.642
H 0.621 2.649 1.493
H 1.842 0.618 1.927
H 0.712 -1.538 2.281
H -0.857 -0.788 2.009
H -0.183 -1.913 -0.049
H 1.591 -1.948 -1.980
H 3.704 -1.439 0.510

Rotational constants (GHz): 0.484, 0.308, 0.239

## CC(=O)[C@]1(S(N)(=O)=O)CCC[C@H](N(C)C)C1, C10H20N2O3S

36
CC(=O)[C@]1(S(N)(=O)=O)CCC[C@H](N(C)C)C1
C 2.184 -0.018 2.298
C 2.410 0.062 0.817
O 3.517 0.248 0.353
C 1.216 -0.119 -0.150
S 1.421 -1.837 -0.718
N 2.809 -1.901 -1.568
O 1.617 -2.595 0.477
O 0.382 -2.172 -1.638
C 1.339 0.903 -1.287
C 0.125 0.949 -2.209
C -1.154 1.185 -1.413
C -1.354 0.077 -0.388
N -2.633 0.212 0.309
C -2.718 1.323 1.238
C -3.042 -1.020 0.957
C -0.143 0.006 0.558
H 1.705 -0.965 2.540
H 3.142 0.059 2.801
H 1.528 0.785 2.632
H 3.597 -1.497 -1.077
H 2.700 -1.540 -2.504
H 1.451 1.880 -0.807
H 2.264 0.735 -1.838
H 0.270 1.751 -2.933
H 0.039 0.017 -2.768
H -1.087 2.156 -0.912
H -2.022 1.216 -2.070
H -1.416 -0.863 -0.935
H -2.408 2.249 0.759
H -2.116 1.181 2.148
H -3.756 1.440 1.549
H -2.422 -1.286 1.826
H -4.069 -0.915 1.305
H -3.002 -1.841 0.244
H -0.265 -0.806 1.275
H -0.107 0.939 1.129

Rotational constants (GHz): 0.720, 0.370, 0.356

## CC(=O)[C@]1(S(N)(=O)=O)CCC[C@@H](N(C)C)C1, C10H20N2O3S

36
CC(=O)[C@]1(S(N)(=O)=O)CCC[C@@H](N(C)C)C1
C -0.638 2.572 0.484
C -1.347 1.350 0.994
O -1.982 1.371 2.029
C -1.336 0.058 0.152
S -2.837 0.169 -0.872
N -4.112 0.138 0.143
O -2.820 1.461 -1.479
O -2.921 -1.021 -1.654
C -1.431 -1.185 1.036
C -0.099 -1.453 1.724
C 1.041 -1.593 0.723
C 1.177 -0.334 -0.126
N 2.232 -0.447 -1.136
C 2.503 0.841 -1.759
C 3.479 -0.960 -0.588
C -0.159 -0.053 -0.824
H -0.820 3.392 1.171
H -1.018 2.818 -0.507
H 0.432 2.392 0.397
H -4.277 -0.781 0.528
H -4.085 0.863 0.848
H -1.694 -2.033 0.401
H -2.213 -1.046 1.780
H -0.179 -2.361 2.322
H 0.122 -0.639 2.419
H 0.864 -2.446 0.061
H 1.963 -1.786 1.269
H 1.418 0.498 0.565
H 1.627 1.223 -2.275
H 2.833 1.594 -1.024
H 3.293 0.719 -2.497
H 4.236 -0.931 -1.368
H 3.370 -1.992 -0.269
H 3.843 -0.363 0.264
H -0.352 -0.885 -1.503
H -0.112 0.849 -1.429

Rotational constants (GHz): 0.780, 0.334, 0.325